# Computed conformers (gas phase, atoms numbered as in the SMILES, hydrogens last, ±0.1 kcal/mol)

## O=CCC(=O)OC(=O)CC(=O)O

conformer: shape | relative energy (kcal/mol)
- 1: O1-C2-C3-C4 137°; C2-C3-C4-O5 1°; C3-C4-O6-C7 -158°; C4-O6-C7-O8 -156°; O6-C7-C9-C10 45° | 0.00
- 2: O1-C2-C3-C4 139°; C2-C3-C4-O5 -6°; C3-C4-O6-C7 158°; C4-O6-C7-O8 156°; O6-C7-C9-C10 -45° | 0.23
- 3: O1-C2-C3-C4 140°; C2-C3-C4-O5 -21°; C3-C4-O6-C7 38°; C4-O6-C7-O8 23°; O6-C7-C9-C10 77° | 0.73
- 4: O1-C2-C3-C4 -11°; C2-C3-C4-O5 -127°; C3-C4-O6-C7 24°; C4-O6-C7-O8 24°; O6-C7-C9-C10 -168° | 0.80
- 5: O1-C2-C3-C4 17°; C2-C3-C4-O5 131°; C3-C4-O6-C7 -29°; C4-O6-C7-O8 -22°; O6-C7-C9-C10 163°; hydrogen bond O12-H···O8 1.80 Å | 1.36

18
O=CCC(=O)OC(=O)CC(=O)O conformer 1, 0.00 kcal/mol
O -0.1828 4.1893 -0.6747
C 0.0536 3.0089 -0.7242
C -0.0479 2.1057 0.4796
C -0.7039 0.8000 0.1512
O -1.1000 0.4601 -0.9267
O -0.8384 0.0427 1.2825
C -0.9901 -1.3292 1.2264
O -1.5261 -1.8735 2.1397
C -0.4111 -2.0768 0.0502
C 0.9886 -1.6842 -0.3476
O 1.5895 -0.7051 0.0097
O 1.5003 -2.5927 -1.1898
H 0.3802 2.5282 -1.6587
H 0.9586 1.8684 0.8344
H -0.5771 2.6050 1.2890
H -1.0492 -1.9277 -0.8200
H -0.4294 -3.1324 0.3062
H 2.3852 -2.2865 -1.4272

18
O=CCC(=O)OC(=O)CC(=O)O conformer 2, 0.23 kcal/mol
O 0.7862 3.0019 -2.4699
C 0.4032 2.7828 -1.3490
C -0.6610 1.7596 -1.0370
C -0.3433 0.9739 0.1975
O 0.6709 1.0385 0.8316
O -1.4057 0.1854 0.5426
C -1.2558 -0.9371 1.3348
O -2.2015 -1.3186 1.9495
C 0.0693 -1.6579 1.3326
C 0.6889 -1.8755 -0.0241
O 0.3365 -1.3781 -1.0605
O 1.7233 -2.7226 0.0715
H 0.8030 3.3413 -0.4886
H -0.7806 1.0688 -1.8702
H -1.6173 2.2668 -0.8885
H -0.0940 -2.6198 1.8108
H 0.7849 -1.0982 1.9334
H 2.0930 -2.8112 -0.8166

18
O=CCC(=O)OC(=O)CC(=O)O conformer 3, 0.73 kcal/mol
O -2.3002 2.7124 2.3887
C -1.3493 2.4887 1.6850
C -1.2299 1.2356 0.8467
C -0.6491 1.5636 -0.5000
O -0.6478 2.6439 -0.9990
O 0.0445 0.5410 -1.1504
C -0.3909 -0.7473 -1.0678
O -1.5164 -1.0628 -0.8197
C 0.7434 -1.6937 -1.3416
C 1.6201 -1.7718 -0.1158
O 1.4019 -1.2066 0.9227
O 2.6784 -2.5658 -0.3250
H -0.4960 3.1837 1.6391
H -0.5812 0.5186 1.3568
H -2.2073 0.7734 0.7314
H 0.3500 -2.6822 -1.5641
H 1.3429 -1.3518 -2.1832
H 3.1868 -2.5791 0.4964

18
O=CCC(=O)OC(=O)CC(=O)O conformer 4, 0.80 kcal/mol
O -1.5401 1.3853 -0.7811
C -2.1838 1.1352 0.2064
C -2.2952 -0.2267 0.8477
C -1.7399 -1.3756 0.0464
O -2.3612 -2.3591 -0.2102
O -0.4701 -1.2587 -0.4889
C 0.4704 -0.4161 0.0355
O 0.4755 -0.0345 1.1682
C 1.4849 -0.0817 -1.0209
C 2.6839 0.6042 -0.4229
O 2.9207 1.7770 -0.5031
O 3.4753 -0.2752 0.2174
H -2.7551 1.9229 0.7234
H -1.7950 -0.1706 1.8154
H -3.3466 -0.4476 1.0266
H 1.7752 -0.9978 -1.5314
H 1.0022 0.5849 -1.7329
H 4.1988 0.2340 0.6042

## O=CCC(=O)OC(=O)CC=O

- 1: O1-C2-C3-C4 133°; C2-C3-C4-O5 0°; C3-C4-O6-C7 -158°; C4-O6-C7-O8 -160°; O6-C7-C9-C10 49° | 0.00
- 2: O1-C2-C3-C4 -142°; C2-C3-C4-O5 6°; C3-C4-O6-C7 -158°; C4-O6-C7-O8 -158°; O6-C7-C9-C10 48° | 0.31
- 3: O1-C2-C3-C4 139°; C2-C3-C4-O5 -21°; C3-C4-O6-C7 36°; C4-O6-C7-O8 22°; O6-C7-C9-C10 80° | 0.59
- 4: O1-C2-C3-C4 -11°; C2-C3-C4-O5 -127°; C3-C4-O6-C7 25°; C4-O6-C7-O8 20°; O6-C7-C9-C10 40° | 0.63
- 5: O1-C2-C3-C4 6°; C2-C3-C4-O5 125°; C3-C4-O6-C7 -21°; C4-O6-C7-O8 -20°; O6-C7-C9-C10 78° | 0.78

17
O=CCC(=O)OC(=O)CC=O conformer 1, 0.00 kcal/mol
O 2.9901 0.5430 2.7592
C 2.4056 0.3124 1.7313
C 1.0378 -0.3226 1.6932
C 0.1149 0.4008 0.7609
O 0.3895 1.3678 0.1099
O -1.1262 -0.1730 0.7886
C -2.0265 -0.0369 -0.2510
O -3.1782 -0.2356 -0.0210
C -1.4987 0.2685 -1.6296
C -0.3574 -0.5936 -2.1106
O 0.3088 -1.3184 -1.4147
H 2.8553 0.5398 0.7530
H 0.6078 -0.3654 2.6920
H 1.1248 -1.3465 1.3200
H -1.1549 1.3031 -1.6734
H -2.3366 0.1651 -2.3172
H -0.1562 -0.5086 -3.1904

17
O=CCC(=O)OC(=O)CC=O conformer 2, 0.31 kcal/mol
O -0.5845 3.5015 -1.6826
C -0.7767 2.3158 -1.7722
C -1.2093 1.4706 -0.5988
C -0.5703 0.1163 -0.6070
O 0.2794 -0.2550 -1.3652
O -1.1286 -0.6751 0.3582
C -0.4725 -1.7745 0.8807
O -1.1309 -2.6201 1.4010
C 1.0339 -1.8048 0.8392
C 1.7380 -0.5567 1.3141
O 1.2109 0.5118 1.4949
H -0.6649 1.7886 -2.7322
H -2.2939 1.3420 -0.6287
H -0.9665 1.9685 0.3389
H 1.3484 -2.6467 1.4537
H 1.3697 -1.9924 -0.1818
H 2.8178 -0.6899 1.4878

17
O=CCC(=O)OC(=O)CC=O conformer 3, 0.59 kcal/mol
O 3.9043 1.1456 0.5297
C 3.0122 0.7793 -0.1905
C 1.5777 0.6691 0.2762
C 0.6453 1.1701 -0.7906
O 0.9562 1.8960 -1.6813
O -0.6494 0.6485 -0.7959
C -1.2885 0.3623 0.3740
O -1.0133 0.8514 1.4289
C -2.3678 -0.6530 0.1345
C -1.7539 -2.0326 0.0501
O -0.5741 -2.2417 0.1794
H 3.2056 0.4764 -1.2317
H 1.4408 1.2414 1.1905
H 1.3479 -0.3754 0.5018
H -3.0827 -0.6319 0.9558
H -2.8984 -0.4502 -0.7963
H -2.4618 -2.8555 -0.1347

17
O=CCC(=O)OC(=O)CC=O conformer 4, 0.63 kcal/mol
O 1.0329 -1.3856 -0.7709
C 1.7664 -1.2782 0.1798
C 1.8965 -0.0498 1.0451
C 1.2250 1.1975 0.5310
O 1.7843 2.2418 0.4114
O -0.0892 1.1171 0.1028
C -0.9576 0.1565 0.5523
O -0.8065 -0.4599 1.5662
C -2.1382 0.0674 -0.3704
C -1.7794 0.1912 -1.8380
O -2.4643 0.8042 -2.6163
H 2.4143 -2.1141 0.4880
H 2.9528 0.1877 1.1639
H 1.4981 -0.3072 2.0274
H -2.8436 0.8600 -0.1207
H -2.6217 -0.8923 -0.1917
H -0.8698 -0.3363 -2.1600